# Calculated bond strengths (gas phase, 298.15 K, from a machine-learned potential, ±2 kJ/mol)

## NCC(CO)CCc1ccccc1

bond	radicals formed	bond dissociation enthalpy (kJ/mol)
C-C	[CH2]C(CN)CO + [CH2]c1ccccc1 (benzyl radical)	319
C-C	[CH2]N + OC[CH]CCc1ccccc1	349
C-N	[NH2] (amino radical) + [CH2]C(CO)CCc1ccccc1	364
C-C	NC[CH]CCc1ccccc1 + [CH2]O	367
C-H	NCC(CO)C[CH]c1ccccc1 + [H] (hydrogen atom)	368
C-C	NC[CH]CO + [CH2]Cc1ccccc1	374
C-H	NCC([CH]O)CCc1ccccc1 + [H] (hydrogen atom)	387
C-H	N[CH]C(CO)CCc1ccccc1 + [H] (hydrogen atom)	387
C-O	[CH2]C(CN)CCc1ccccc1 + [OH] (hydroxyl radical)	402
C-H	NC[C](CO)CCc1ccccc1 + [H] (hydrogen atom)	406
C-H	NCC([CH]Cc1ccccc1)CO + [H] (hydrogen atom)	412
N-H	[NH]CC(CO)CCc1ccccc1 + [H] (hydrogen atom)	421
C-C	[CH2]CC(CN)CO + [c]1ccccc1 (phenyl radical)	426
O-H	NCC(C[O])CCc1ccccc1 + [H] (hydrogen atom)	443
C-H	NCC(CO)CCc1[c]cccc1 + [H] (hydrogen atom)	465
C-H	NCC(CO)CCc1cc[c]cc1 + [H] (hydrogen atom)	469
C-H	NCC(CO)CCc1c[c]ccc1 + [H] (hydrogen atom)	471

## NCC(Cc1ccc(Cl)cc1)C1CO1

bond	radicals formed	bond dissociation enthalpy (kJ/mol)
C-C	NC[CH]C1CO1 + [CH2]c1ccc(Cl)cc1	313
C-C	[CH2]N + Clc1ccc(C[CH]C2CO2)cc1	337
C-N	[NH2] (amino radical) + [CH2]C(Cc1ccc(Cl)cc1)C1CO1	362
C-H	NCC([CH]c1ccc(Cl)cc1)C1CO1 + [H] (hydrogen atom)	372
C-H	N[CH]C(Cc1ccc(Cl)cc1)C1CO1 + [H] (hydrogen atom)	379
C-H	NC[C](Cc1ccc(Cl)cc1)C1CO1 + [H] (hydrogen atom)	399
C-C	NC[CH]Cc1ccc(Cl)cc1 + [CH]1CO1	401
C-Cl	NCC(Cc1cc[c]cc1)C1CO1 + [Cl] (chlorine atom)	407
N-H	[NH]CC(Cc1ccc(Cl)cc1)C1CO1 + [H] (hydrogen atom)	415
C-H	NCC(Cc1ccc(Cl)cc1)[C]1CO1 + [H] (hydrogen atom)	428
C-H	NCC(Cc1ccc(Cl)cc1)C1[CH]O1 + [H] (hydrogen atom)	435
C-C	[CH2]C(CN)C1CO1 + Clc1cc[c]cc1	438
C-H	NCC(Cc1[c]cc(Cl)cc1)C1CO1 + [H] (hydrogen atom)	472
C-H	NCC(Cc1c[c]c(Cl)cc1)C1CO1 + [H] (hydrogen atom)	477

## NCC(Cc1ccc(N)cc1)C(F)F

bond	radicals formed	bond dissociation enthalpy (kJ/mol)
C-C	NC[CH]C(F)F + [CH2]c1ccc(N)cc1	327
C-C	[CH2]N + Nc1ccc(C[CH]C(F)F)cc1	350
C-N	[NH2] (amino radical) + [CH2]C(Cc1ccc(N)cc1)C(F)F	362
C-H	NCC([CH]c1ccc(N)cc1)C(F)F + [H] (hydrogen atom)	367
N-H	[NH]c1ccc(CC(CN)C(F)F)cc1 + [H] (hydrogen atom)	377
C-H	N[CH]C(Cc1ccc(N)cc1)C(F)F + [H] (hydrogen atom)	385
C-C	NC[CH]Cc1ccc(N)cc1 + F[CH]F	399
N-H	[NH]CC(Cc1ccc(N)cc1)C(F)F + [H] (hydrogen atom)	414
C-H	NC[C](Cc1ccc(N)cc1)C(F)F + [H] (hydrogen atom)	415
C-H	NCC(Cc1ccc(N)cc1)[C](F)F + [H] (hydrogen atom)	425
C-C	[CH2]C(CN)C(F)F + Nc1cc[c]cc1	435
C-N	NCC(Cc1cc[c]cc1)C(F)F + [NH2] (amino radical)	435
C-H	NCC(Cc1[c]cc(N)cc1)C(F)F + [H] (hydrogen atom)	469
C-H	NCC(Cc1c[c]c(N)cc1)C(F)F + [H] (hydrogen atom)	472
C-F	NCC([CH]F)Cc1ccc(N)cc1 + [F] (fluorine atom)	508

## NCC(Cc1ccc(N)cc1)C1CC1

bond	radicals formed	bond dissociation enthalpy (kJ/mol)
C-C	NC[CH]C1CC1 + [CH2]c1ccc(N)cc1	311
C-C	[CH2]N + Nc1ccc(C[CH]C2CC2)cc1	336
C-N	[NH2] (amino radical) + [CH2]C(Cc1ccc(N)cc1)C1CC1	360
C-H	NCC([CH]c1ccc(N)cc1)C1CC1 + [H] (hydrogen atom)	369
N-H	[NH]c1ccc(CC(CN)C2CC2)cc1 + [H] (hydrogen atom)	374
C-H	N[CH]C(Cc1ccc(N)cc1)C1CC1 + [H] (hydrogen atom)	384
C-H	NC[C](Cc1ccc(N)cc1)C1CC1 + [H] (hydrogen atom)	407
C-C	NC[CH]Cc1ccc(N)cc1 + [CH]1CC1	412
N-H	[NH]CC(Cc1ccc(N)cc1)C1CC1 + [H] (hydrogen atom)	415
C-N	NCC(Cc1cc[c]cc1)C1CC1 + [NH2] (amino radical)	433
C-C	[CH2]C(CN)C1CC1 + Nc1cc[c]cc1	435
C-H	NCC(Cc1ccc(N)cc1)[C]1CC1 + [H] (hydrogen atom)	443
C-H	NCC(Cc1ccc(N)cc1)C1[CH]C1 + [H] (hydrogen atom)	455
C-H	NCC(Cc1c[c]c(N)cc1)C1CC1 + [H] (hydrogen atom)	472
C-H	NCC(Cc1[c]cc(N)cc1)C1CC1 + [H] (hydrogen atom)	472